# Heats of reaction (calculated, gas phase, 298.15 K, ±0.6 kcal/mol)

reaction: ΔH (kcal/mol); Gibbs energy of reaction (kcal/mol)
NCN1CCNC1 + ClCl (chlorine) = NCN1CNCC1Cl + Cl (hydrogen chloride): -36.8; -36.2
NCN1CCNC1 + ClCl (chlorine) = NC(Cl)N1CCNC1 + Cl (hydrogen chloride): -38.7; -38.3
C#Cc1cscc1CN + O[N+](=O)[O-] (nitric acid) = C#Cc1csc([N+](=O)[O-])c1CN + O (water): -24.7; -23.1
C#Cc1cscc1CN + O[N+](=O)[O-] (nitric acid) = C#Cc1c(CN)csc1[N+](=O)[O-] + O (water): -23.6; -22.3
C=CCCCCCBr + Cl (hydrogen chloride) = C=CCCCCCCl + Br (hydrogen bromide): 2.2; 2.1
C=CCCCCCBr + BrBr (bromine) = BrCCCCCC(Br)CBr: -29.8; -17.9